Reaction enthalpies from bond strengths (computed, isolated molecules, 298.15 K, bond dissociation enthalpies in kcal/mol, from a machine-learned potential, ±0.7 kcal/mol)

O=C(OCc1ccccc1)c1cccc(F)c1 + O → O=C(O)c1cccc(F)c1 + OCc1ccccc1; broken C-O in O=C(OCc1ccccc1)c1cccc(F)c1 100.8, O-H in O 118.6; formed C-O in O=C(O)c1cccc(F)c1 109.8, O-H in OCc1ccccc1 105.1; ΔH 219.4 - 214.9 = 4.5 kcal/mol